Relaxed molecules, calculated positions (Å). Atoms in no particular order

| atom | x (Å) | y (Å) | z (Å) |
| --- | --- | --- | --- |
| H1 | 2.895 | -1.476 | 0.159 |
| H2 | -2.062 | -0.885 | -1.518 |
| C3 | -1.266 | -1.130 | -0.817 |
| O4 | 0.084 | 0.394 | -2.078 |
| C5 | -2.033 | 1.180 | 0.380 |
| F6 | 2.267 | 0.326 | 1.976 |
| C7 | 2.054 | -0.821 | -0.051 |
| O8 | -0.566 | -0.602 | 1.692 |
| N9 | 1.161 | -1.216 | -0.845 |
| C10 | 2.171 | 0.513 | 0.665 |
| H11 | -1.163 | -2.208 | -0.712 |
| C12 | 0.030 | -0.514 | -1.286 |
| H13 | -2.900 | 1.233 | -0.279 |
| F14 | 3.310 | 1.091 | 0.257 |
| H15 | -2.242 | 1.700 | 1.312 |
| F16 | 1.180 | 1.354 | 0.421 |
| S17 | -1.768 | -0.537 | 0.830 |
| H18 | -1.154 | 1.597 | -0.102 |

Bonds of each atom but hydrogen, with their lengths:
C3: H2 1.089, H11 1.088, C12 1.510, S17 1.821
O4: C12 1.206
C5: H13 1.090, H15 1.088, S17 1.795, H18 1.086
F6: C10 1.328
C7: H1 1.086, N9 1.259, C10 1.519
O8: S17 1.481
N9: C7 1.259, C12 1.402
C10: F6 1.328, C7 1.519, F14 1.341, F16 1.322
C12: C3 1.510, O4 1.206, N9 1.402
F14: C10 1.341
F16: C10 1.322
S17: C3 1.821, C5 1.795, O8 1.481

Double bonds: O4=C12, C7=N9, O8=S17

SMILES: C[S@](=O)CC(=O)/N=C\C(F)(F)F

Atoms in the order of the SMILES: C5, S17, O8, C3, C12, O4, N9, C7, C10, F6, F16, F14

| atom | x (Å) | y (Å) | z (Å) |
| --- | --- | --- | --- |
| C1 | 0.297 | -2.975 | -2.508 |
| H2 | 1.426 | -1.808 | -1.170 |
| H3 | -1.115 | -3.238 | -0.193 |
| H4 | 0.609 | 4.367 | -0.167 |
| H5 | -0.445 | 0.201 | 2.282 |
| H6 | 0.448 | 2.208 | -1.388 |
| C7 | -0.143 | -3.217 | -3.602 |
| C8 | -0.244 | 1.114 | 1.742 |
| H9 | -0.517 | -3.427 | -4.573 |
| O10 | -0.016 | -1.934 | 1.082 |
| H11 | -0.328 | 2.346 | 3.488 |
| H12 | -1.755 | -0.875 | 0.513 |
| C13 | -0.162 | 2.328 | 2.421 |
| C14 | -0.027 | 1.095 | 0.370 |
| C15 | 0.368 | 3.460 | 0.370 |
| H16 | 0.207 | 4.436 | 2.278 |
| C17 | 0.142 | 3.500 | 1.743 |
| C18 | 0.283 | 2.261 | -0.322 |
| O19 | -0.080 | -0.056 | -0.383 |
| C20 | 0.787 | -2.687 | -1.161 |
| C21 | -0.364 | -2.456 | -0.215 |
| H22 | 1.377 | -3.528 | -0.796 |
| C23 | -0.749 | -1.115 | 0.187 |

Bonds of each atom but hydrogen, with their lengths:
C1: C7 1.204, C20 1.462
C7: C1 1.204, H9 1.062
C8: H5 1.080, C13 1.393, C14 1.389
O10: C21 1.441, C23 1.417
C13: C8 1.393, H11 1.080, C17 1.388
C14: C8 1.389, C18 1.391, O19 1.376
C15: H4 1.081, C17 1.392, C18 1.387
C17: C13 1.388, C15 1.392, H16 1.080
C18: H6 1.080, C14 1.391, C15 1.387
O19: C14 1.376, C23 1.376
C20: C1 1.462, H2 1.087, C21 1.508, H22 1.090
C21: H3 1.084, O10 1.441, C20 1.508, C23 1.452
C23: O10 1.417, H12 1.084, O19 1.376, C21 1.452

Triple bond: C1#C7
Aromatic bonds: C8:C13, C8:C14, C13:C17, C14:C18, C15:C17, C15:C18

SMILES: C#CC[C@H]1O[C@H]1Oc1ccccc1

Atoms in the order of the SMILES: C7, C1, C20, C21, O10, C23, O19, C14, C18, C15, C17, C13, C8

| atom | x (Å) | y (Å) | z (Å) |
| --- | --- | --- | --- |
| C1 | -0.079 | 1.055 | -1.592 |
| C2 | 0.001 | 0.813 | -0.117 |
| H3 | 0.219 | 1.681 | 0.495 |
| H4 | 1.550 | -2.271 | 0.218 |
| C5 | -1.344 | 0.850 | -0.803 |
| H6 | -1.985 | 1.700 | -0.630 |
| C7 | 0.047 | -0.735 | 1.866 |
| H8 | -1.850 | -0.096 | -0.926 |
| H9 | 0.225 | 0.258 | -2.252 |
| C10 | 0.484 | -0.470 | 0.455 |
| C11 | 1.239 | -1.335 | -0.227 |
| H12 | 1.567 | -1.129 | -1.234 |
| H13 | 0.400 | 0.057 | 2.529 |
| H14 | -1.042 | -0.744 | 1.933 |
| H15 | 0.139 | 2.049 | -1.949 |
| H16 | 0.429 | -1.685 | 2.231 |

Bonds of each atom but hydrogen, with their lengths:
C1: C2 1.497, C5 1.505, H9 1.079, H15 1.078
C2: C1 1.497, H3 1.084, C5 1.510, C10 1.485
C5: C1 1.505, C2 1.510, H6 1.079, H8 1.080
C7: C10 1.501, H13 1.092, H14 1.091, H16 1.087
C10: C2 1.485, C7 1.501, C11 1.335
C11: H4 1.082, C10 1.335, H12 1.079

Double bond: C10=C11

SMILES: C=C(C)C1CC1

Atoms in the order of the SMILES: C11, C10, C7, C2, C1, C5